# Bond dissociation enthalpy by substituent (computed, isolated molecules, 298.15 K, from a machine-learned potential, ±0.5 kcal/mol)

| substituent | molecule | product | bond dissociation enthalpy (kcal/mol) |
| --- | --- | --- | --- |
| dimethylamino | CSCC(O)CN(C)C | CSCC([O])CN(C)C + [H] | 104.6 |
| tert-butyl | CSCC(O)CC(C)(C)C | CSCC([O])CC(C)(C)C + [H] | 106.3 |
| methoxy | COCC(O)CSC | COCC([O])CSC + [H] | 106.8 |
| acetyl | CSCC(O)CC(C)=O | CSCC([O])CC(C)=O + [H] | 106.9 |
| chloro | CSCC(O)CCl | CSCC([O])CCl + [H] | 107.0 |
| formyl | CSCC(O)CC=O | CSCC([O])CC=O + [H] | 107.0 |
| amino | CSCC(O)CN | CSCC([O])CN + [H] | 107.0 |
| acetamido | CSCC(O)CNC(C)=O | CSCC([O])CNC(C)=O + [H] | 107.0 |
| vinyl | C=CCC(O)CSC | C=CCC([O])CSC + [H] | 107.1 |
| ethynyl | C#CCC(O)CSC | C#CCC([O])CSC + [H] | 107.2 |
| acetoxy | CSCC(O)COC(C)=O | CSCC([O])COC(C)=O + [H] | 107.2 |
| carboxy | CSCC(O)CC(=O)O | CSCC([O])CC(=O)O + [H] | 107.3 |
| methylthio | CSCC(O)CSC | CSCC([O])CSC + [H] | 107.4 |
| ethyl | CCCC(O)CSC | CCCC([O])CSC + [H] | 107.5 |
| cyano | CSCC(O)CC#N | CSCC([O])CC#N + [H] | 107.5 |
| cyclopropyl | CSCC(O)CC1CC1 | CSCC([O])CC1CC1 + [H] | 107.6 |
| phenyl | CSCC(O)Cc1ccccc1 | CSCC([O])Cc1ccccc1 + [H] | 107.6 |
| methyl | CCC(O)CSC | CCC([O])CSC + [H] | 107.8 |
| H | CSCC(C)O | CSCC(C)[O] + [H] | 107.8 |
| nitro | CSCC(O)C[N+](=O)[O-] | CSCC([O])C[N+](=O)[O-] + [H] | 107.9 |
| mercapto | CSCC(O)CS | CSCC([O])CS + [H] | 108.1 |
| isopropyl | CSCC(O)CC(C)C | CSCC([O])CC(C)C + [H] | 108.2 |
| fluoro | CSCC(O)CF | CSCC([O])CF + [H] | 108.4 |
| trifluoromethyl | CSCC(O)CC(F)(F)F | CSCC([O])CC(F)(F)F + [H] | 108.5 |
| hydroxy | CSCC(O)CO | CSCC([O])CO + [H] | 108.5 |
| carbamoyl | CSCC(O)CC(N)=O | CSCC([O])CC(N)=O + [H] | 108.5 |
| benzyl | CSCC(O)CCc1ccccc1 | CSCC([O])CCc1ccccc1 + [H] | 108.5 |
| bromo | CSCC(O)CBr | CSCC([O])CBr + [H] | 108.6 |
| methylsulfonyl | CSCC(O)CS(C)(=O)=O | CSCC([O])CS(C)(=O)=O + [H] | 108.6 |
| methoxycarbonyl | COC(=O)CC(O)CSC | COC(=O)CC([O])CSC + [H] | 108.7 |
| hydroxymethyl | CSCC(O)CCO | CSCC([O])CCO + [H] | 108.9 |
| aminomethyl | CSCC(O)CCN | CSCC([O])CCN + [H] | 109.0 |

| substituent | molecule | product | bond dissociation enthalpy (kcal/mol) |
| --- | --- | --- | --- |
| fluoro | OCCOCF | [CH2]CO + [O]CF | 85.7 |
| amino | NCOCCO | NC[O] + [CH2]CO | 86.6 |
| methylthio | CSCOCCO | CSC[O] + [CH2]CO | 86.6 |
| acetyl | CC(=O)COCCO | CC(=O)C[O] + [CH2]CO | 86.7 |
| carbamoyl | NC(=O)COCCO | NC(=O)C[O] + [CH2]CO | 86.7 |
| dimethylamino | CN(C)COCCO | CN(C)C[O] + [CH2]CO | 86.8 |
| acetoxy | CC(=O)OCOCCO | CC(=O)OC[O] + [CH2]CO | 86.9 |
| hydroxy | OCCOCO | [CH2]CO + [O]CO | 86.9 |
| tert-butyl | CC(C)(C)COCCO | CC(C)(C)C[O] + [CH2]CO | 86.9 |
| cyclopropyl | OCCOCC1CC1 | [CH2]CO + [O]CC1CC1 | 87.1 |
| aminomethyl | NCCOCCO | NCC[O] + [CH2]CO | 87.2 |
| chloromethyl | OCCOCCCl | [CH2]CO + [O]CCCl | 87.3 |
| formyl | O=CCOCCO | [O]CC=O + [CH2]CO | 87.4 |
| H | COCCO | C[O] + [CH2]CO | 87.4 |
| isopropyl | CC(C)COCCO | CC(C)C[O] + [CH2]CO | 87.4 |
| methoxy | COCOCCO | COC[O] + [CH2]CO | 87.5 |
| ethyl | CCCOCCO | CCC[O] + [CH2]CO | 87.5 |
| chloro | OCCOCCl | [CH2]CO + [O]CCl | 87.5 |
| mercapto | OCCOCS | [CH2]CO + [O]CS | 87.5 |
| benzyl | OCCOCCc1ccccc1 | [CH2]CO + [O]CCc1ccccc1 | 87.6 |
| methyl | CCOCCO | CC[O] + [CH2]CO | 87.7 |
| bromo | OCCOCBr | [CH2]CO + [O]CBr | 87.7 |
| vinyl | C=CCOCCO | C=CC[O] + [CH2]CO | 87.8 |
| phenyl | OCCOCc1ccccc1 | [CH2]CO + [O]Cc1ccccc1 | 87.8 |
| hydroxymethyl | OCCOCCO | [CH2]CO + [O]CCO | 87.8 |
| trifluoromethyl | OCCOCC(F)(F)F | [CH2]CO + [O]CC(F)(F)F | 88.0 |
| acetamido | CC(=O)NCOCCO | CC(=O)NC[O] + [CH2]CO | 88.2 |
| carboxy | O=C(O)COCCO | [O]CC(=O)O + [CH2]CO | 88.6 |
| ethynyl | C#CCOCCO | C#CC[O] + [CH2]CO | 88.6 |
| nitro | O=[N+]([O-])COCCO | [O]C[N+](=O)[O-] + [CH2]CO | 88.9 |
| cyano | N#CCOCCO | N#CC[O] + [CH2]CO | 89.7 |
| methoxycarbonyl | COC(=O)COCCO | COC(=O)C[O] + [CH2]CO | 89.9 |
| methylsulfonyl | CS(=O)(=O)COCCO | CS(=O)(=O)C[O] + [CH2]CO | 90.9 |